Enthalpies of homolysis of OCCC=C(c1ccc(C(F)(F)F)cc1)C1CC1 (calculated, gas phase, 298.15 K, ±0.03 eV):

bond  radicals formed                                              enthalpy of homolysis (eV)
C-F   OCCC=C(c1ccc([C](F)F)cc1)C1CC1 + fluorine atom, [F]          5.135
C-H   OCCC=C(c1c[c]c(C(F)(F)F)cc1)C1CC1 + hydrogen atom, [H]       4.942
C-H   OCCC=C(c1[c]cc(C(F)(F)F)cc1)C1CC1 + hydrogen atom, [H]       4.885
C-C   OCCC=[C]C1CC1 + FC(F)(F)c1cc[c]cc1                           4.844
C-C   OCCC=C(c1cc[c]cc1)C1CC1 + F[C](F)F                           4.814
C-H   OCCC=C(c1ccc(C(F)(F)F)cc1)C1[CH]C1 + hydrogen atom, [H]      4.720
C-H   OCC[C]=C(c1ccc(C(F)(F)F)cc1)C1CC1 + hydrogen atom, [H]       4.668
O-H   [O]CCC=C(c1ccc(C(F)(F)F)cc1)C1CC1 + hydrogen atom, [H]       4.593
C-C   OCCC=[C]c1ccc(C(F)(F)F)cc1 + [CH]1CC1                        4.421
C-C   [CH2]CO + [CH]=C(c1ccc(C(F)(F)F)cc1)C1CC1                    4.394
C-H   O[CH]CC=C(c1ccc(C(F)(F)F)cc1)C1CC1 + hydrogen atom, [H]      4.168
C-O   hydroxyl radical, [OH] + [CH2]CC=C(c1ccc(C(F)(F)F)cc1)C1CC1  4.142
C-H   OCCC=C([C]1CC1)c1ccc(C(F)(F)F)cc1 + hydrogen atom, [H]       4.086
C-H   OC[CH]C=C(c1ccc(C(F)(F)F)cc1)C1CC1 + hydrogen atom, [H]      3.534
C-C   [CH2]O + [CH2]C=C(c1ccc(C(F)(F)F)cc1)C1CC1                   2.964